Conformers (computed, isolated molecules, atoms numbered as in the SMILES, hydrogens last, ±0.1 kcal/mol)

**CCN(C=O)C[N+](=O)[O-]**

conformer: shape, relative energy (kcal/mol)
1: C1-C2-N3-C4 -117°; C2-N3-C4-O5 -173°; C2-N3-C6-N7 78°; N3-C6-N7-O8 4°, 0.00
2: C1-C2-N3-C4 111°; C2-N3-C4-O5 -178°; C2-N3-C6-N7 90°; N3-C6-N7-O8 -170°, 0.44
3: C1-C2-N3-C4 -99°; C2-N3-C4-O5 5°; C2-N3-C6-N7 77°; N3-C6-N7-O8 -168°, 0.57

**N[C@@](O)(C[N+](=O)[O-])B(O)O**

1: H11-N1-C2-O3 -175°; N1-C2-O3-H13 -53°; N1-C2-C4-N5 65°; C2-C4-N5-O6 10°; N1-C2-B8-O9 23°; hydrogen bond O9-H···N1 2.29 Å, 0.00
2: H11-N1-C2-O3 -67°; N1-C2-O3-H13 57°; N1-C2-C4-N5 53°; C2-C4-N5-O6 -111°; N1-C2-B8-O9 -23°; hydrogen bond O10-H···O3 2.23 Å, 2.33
3: H11-N1-C2-O3 73°; N1-C2-O3-H13 159°; N1-C2-C4-N5 179°; C2-C4-N5-O6 45°; N1-C2-B8-O9 37°; hydrogen bond O3-H···O6 1.93 Å, 3.33
4: H11-N1-C2-O3 144°; N1-C2-O3-H13 -29°; N1-C2-C4-N5 64°; C2-C4-N5-O6 40°; N1-C2-B8-O9 -178°, 3.56
5: H11-N1-C2-O3 -58°; N1-C2-O3-H13 165°; N1-C2-C4-N5 -74°; C2-C4-N5-O6 75°; N1-C2-B8-O9 -157°, 4.97

**N[C@@H]1CCCC[C@@H]1Cl**

1: H9-N1-C2-C3 -178°; N1 on C2 equatorial; Cl8 on C7 axial, 0.00
2: H9-N1-C2-C3 -180°; N1 on C2 axial; Cl8 on C7 equatorial, 0.18
3: H9-N1-C2-C3 180°; N1 on C2 axial; Cl8 on C7 equatorial, 0.63
4: H9-N1-C2-C3 -60°; N1 on C2 equatorial; Cl8 on C7 axial, 2.45
5: H9-N1-C2-C3 44°; N1 on C2 axial; Cl8 on C7 equatorial, 3.70

**C[Si](C)(C)c1ccc(C=O)[nH]1**

1: C1-Si2-C5-C6 0°; C7-C8-C9-O10 180°, 0.00
2: C1-Si2-C5-C6 -180°; C7-C8-C9-O10 0°, 3.80
3: C1-Si2-C5-C6 0°; C7-C8-C9-O10 0°, 3.89

**COC[C@@H](C=O)CN**

1: C1-O2-C3-C4 174°; O2-C3-C4-C5 163°; C3-C4-C5-O6 132°; C3-C4-C7-N8 -63°; C4-C7-N8-H18 165°, 0.00
2: C1-O2-C3-C4 179°; O2-C3-C4-C5 -63°; C3-C4-C5-O6 133°; C3-C4-C7-N8 167°; C4-C7-N8-H18 -171°, 0.01
3: C1-O2-C3-C4 -180°; O2-C3-C4-C5 61°; C3-C4-C5-O6 119°; C3-C4-C7-N8 173°; C4-C7-N8-H18 74°, 0.49
4: C1-O2-C3-C4 178°; O2-C3-C4-C5 169°; C3-C4-C5-O6 119°; C3-C4-C7-N8 174°; C4-C7-N8-H18 76°, 0.51
5: C1-O2-C3-C4 -178°; O2-C3-C4-C5 -59°; C3-C4-C5-O6 138°; C3-C4-C7-N8 65°; C4-C7-N8-H18 76°, 0.82

**CC(=O)O[C@@H](C=O)C[N+](=O)[O-]**

1: C1-C2-O4-C5 -179°; C2-O4-C5-C6 156°; O4-C5-C6-O7 179°; O4-C5-C8-N9 -56°; C5-C8-N9-O10 151°, 0.00
2: C1-C2-O4-C5 -174°; C2-O4-C5-C6 -55°; O4-C5-C6-O7 159°; O4-C5-C8-N9 56°; C5-C8-N9-O10 67°, 0.25
3: C1-C2-O4-C5 175°; C2-O4-C5-C6 81°; O4-C5-C6-O7 157°; O4-C5-C8-N9 66°; C5-C8-N9-O10 37°, 0.47
4: C1-C2-O4-C5 -179°; C2-O4-C5-C6 155°; O4-C5-C6-O7 126°; O4-C5-C8-N9 174°; C5-C8-N9-O10 163°, 2.02
5: C1-C2-O4-C5 176°; C2-O4-C5-C6 85°; O4-C5-C6-O7 123°; O4-C5-C8-N9 171°; C5-C8-N9-O10 -18°, 2.52